Tautomers, calculated (gas phase, 298.15 K, ±0.5 kcal/mol):

tautomer A: tautomer B, ΔH (A to B) (kcal/mol), ΔG (A to B) (kcal/mol)
C#CN1CCC(=C(C)O)C=C1O: C#CN1CCC(C(C)=O)CC1=O, -23.8, -24.1
C#CN1CCC(C(=C)O)CC1=O: C#CN1CCC(C(C)=O)CC1=O, -10.7, -11.3
C#CN1CCC(=C(C)O)CC1=O: C#CN1CCC(C(C)=O)CC1=O, -10.3, -10.4
C#CN1CCC(C(C)=O)C=C1O: C#CN1CCC(C(C)=O)CC1=O, -16.8, -16.9
C#CN1CCC(C(F)(F)F)C=C1O: C#CN1CCC(C(F)(F)F)CC1=O, -17.7, -17.8
C#CN1CCC(C)C=C1O: C#CN1CCC(C)CC1=O, -19.4, -19.2
C#CN1CCC(C2CC2)C=C1O: C#CN1CCC(C2CC2)CC1=O, -19.2, -19.1
C#CN1CCC(C=C)C=C1O: C#CN1CCC(C=C)CC1=O, -18.5, -18.1
C#CN1CCC(CC)C=C1O: C#CN1CCC(CC)CC1=O, -19.2, -19.2
C#CN1CCC(CN)C=C1O: C#CN1CCC(CN)CC1=O, -18.9, -19.1
C#CN1CCC(Cc2ccccc2)C=C1O: C#CN1CCC(Cc2ccccc2)CC1=O, -19.1, -18.9